## Computed conformers (gas phase, atoms numbered as in the SMILES, hydrogens last, from a machine-learned potential, ±0.1 kcal/mol)

### NN[C@H]1C[C@](NS(=O)(=O)c2ccccc2)(N(O)C(N)=O)[C@H](F)N1

conformer: shape | energy above the lowest (kcal/mol)
1: H24-N1-N2-C3 38°; N1-N2-C3-C4 -171°; C4-C5-N6-S7 -64°; C5-N6-S7-O8 -15°; N6-S7-C10-C11 64°; hydrogen bond N6-H···O20 2.21 Å; hydrogen bond O17-H···O8 1.83 Å | 0.00
2: H24-N1-N2-C3 -97°; N1-N2-C3-C4 -64°; C4-C5-N6-S7 -174°; C5-N6-S7-O8 -152°; N6-S7-C10-C11 -151°; hydrogen bond O17-H···O9 1.83 Å | 4.77
3: H24-N1-N2-C3 87°; N1-N2-C3-C4 171°; C4-C5-N6-S7 160°; C5-N6-S7-O8 24°; N6-S7-C10-C11 -57°; hydrogen bond O17-H···O8 1.85 Å | 5.08
4: H24-N1-N2-C3 30°; N1-N2-C3-C4 77°; C4-C5-N6-S7 164°; C5-N6-S7-O8 155°; N6-S7-C10-C11 -54°; hydrogen bond O17-H···O9 1.82 Å | 6.23
5: H24-N1-N2-C3 -90°; N1-N2-C3-C4 -177°; C4-C5-N6-S7 -54°; C5-N6-S7-O8 -165°; N6-S7-C10-C11 99°; hydrogen bond N6-H···O20 2.02 Å | 7.22

### NN[C@H]1C[C@](NS(=O)(=O)c2ccccc2)(N(O)C(N)=O)[C@@H](F)N1

1: H24-N1-N2-C3 -33°; N1-N2-C3-C4 65°; C4-C5-N6-S7 -83°; C5-N6-S7-O8 163°; N6-S7-C10-C11 -94°; hydrogen bond O17-H···O9 1.87 Å | 0.00
2: H24-N1-N2-C3 -81°; N1-N2-C3-C4 -180°; C4-C5-N6-S7 -56°; C5-N6-S7-O8 -154°; N6-S7-C10-C11 57°; hydrogen bond N6-H···O20 2.17 Å; hydrogen bond O17-H···O9 1.85 Å | 0.61
3: H24-N1-N2-C3 154°; N1-N2-C3-C4 63°; C4-C5-N6-S7 171°; C5-N6-S7-O8 6°; N6-S7-C10-C11 -76°; hydrogen bond N6-H···O20 2.20 Å; hydrogen bond O17-H···O8 1.82 Å | 2.12
4: H24-N1-N2-C3 -36°; N1-N2-C3-C4 174°; C4-C5-N6-S7 170°; C5-N6-S7-O8 16°; N6-S7-C10-C11 124°; hydrogen bond N6-H···O20 2.21 Å; hydrogen bond O17-H···O8 1.79 Å | 3.00
5: H24-N1-N2-C3 -84°; N1-N2-C3-C4 -49°; C4-C5-N6-S7 178°; C5-N6-S7-O8 -47°; N6-S7-C10-C11 -110°; hydrogen bond N6-H···O20 2.18 Å | 5.16

### NN[C@H]1C[C@@](NS(=O)(=O)c2ccccc2)(N(O)C(N)=O)[C@H](F)N1

1: H24-N1-N2-C3 -94°; N1-N2-C3-C4 57°; C4-C5-N6-S7 54°; C5-N6-S7-O8 25°; N6-S7-C10-C11 131°; hydrogen bond N6-H···O20 2.21 Å; hydrogen bond O17-H···O8 1.80 Å | 0.00
2: H24-N1-N2-C3 99°; N1-N2-C3-C4 -44°; C4-C5-N6-S7 157°; C5-N6-S7-O8 -67°; N6-S7-C10-C11 -105°; hydrogen bond O17-H···O8 1.85 Å | 4.40
3: H24-N1-N2-C3 87°; N1-N2-C3-C4 154°; C4-C5-N6-S7 55°; C5-N6-S7-O8 156°; N6-S7-C10-C11 135°; hydrogen bond N6-H···O20 2.24 Å; hydrogen bond O17-H···O9 1.83 Å | 4.97
4: H24-N1-N2-C3 85°; N1-N2-C3-C4 67°; C4-C5-N6-S7 64°; C5-N6-S7-O8 48°; N6-S7-C10-C11 -89°; hydrogen bond N6-H···O20 2.22 Å; hydrogen bond O17-H···O8 1.83 Å | 5.17
5: H24-N1-N2-C3 92°; N1-N2-C3-C4 -175°; C4-C5-N6-S7 168°; C5-N6-S7-O8 -77°; N6-S7-C10-C11 -94°; hydrogen bond O17-H···O20 1.84 Å; hydrogen bond N19-H···O8 1.98 Å | 7.34

### NN[C@H]1C[C@@](NS(=O)(=O)c2ccccc2)(N(O)C(N)=O)[C@@H](F)N1

1: H24-N1-N2-C3 94°; N1-N2-C3-C4 -68°; C4-C5-N6-S7 57°; C5-N6-S7-O8 154°; N6-S7-C10-C11 -56°; hydrogen bond N6-H···O20 2.18 Å; hydrogen bond O17-H···O9 1.86 Å | 0.00
2: H24-N1-N2-C3 -94°; N1-N2-C3-C4 62°; C4-C5-N6-S7 81°; C5-N6-S7-O8 -163°; N6-S7-C10-C11 -88°; hydrogen bond O17-H···O9 1.82 Å | 1.24
3: H24-N1-N2-C3 -146°; N1-N2-C3-C4 -160°; C4-C5-N6-S7 81°; C5-N6-S7-O8 67°; N6-S7-C10-C11 -90°; hydrogen bond N2-H···O20 2.17 Å; hydrogen bond O17-H···O8 1.82 Å | 1.47
4: H24-N1-N2-C3 -85°; N1-N2-C3-C4 178°; C4-C5-N6-S7 58°; C5-N6-S7-O8 44°; N6-S7-C10-C11 -83°; hydrogen bond N6-H···O20 2.08 Å; hydrogen bond O17-H···O8 1.85 Å | 4.59
5: H24-N1-N2-C3 -87°; N1-N2-C3-C4 178°; C4-C5-N6-S7 -85°; C5-N6-S7-O8 -51°; N6-S7-C10-C11 -119°; hydrogen bond N6-H···O20 2.23 Å | 5.82